Conformers, calculated (isolated molecules, atoms numbered as in the SMILES, hydrogens last, machine-learned potential, ±0.4 kJ/mol)

O=CCC[C@H](Br)c1ccc([N+](=O)[O-])cc1:

conformer: shape | ΔE (kJ/mol)
- 1: O1-C2-C3-C4 -2°; C2-C3-C4-C5 -67°; C3-C4-C5-Br6 -62°; C4-C5-C7-C8 63°; C9-C10-N11-O12 180° | 0.0
- 2: O1-C2-C3-C4 0°; C2-C3-C4-C5 64°; C3-C4-C5-Br6 177°; C4-C5-C7-C8 -117°; C9-C10-N11-O12 178° | 1.8
- 3: O1-C2-C3-C4 1°; C2-C3-C4-C5 180°; C3-C4-C5-Br6 -176°; C4-C5-C7-C8 -126°; C9-C10-N11-O12 -1° | 6.3
- 4: O1-C2-C3-C4 -101°; C2-C3-C4-C5 66°; C3-C4-C5-Br6 -174°; C4-C5-C7-C8 -111°; C9-C10-N11-O12 178° | 7.4
- 5: O1-C2-C3-C4 14°; C2-C3-C4-C5 87°; C3-C4-C5-Br6 71°; C4-C5-C7-C8 90°; C9-C10-N11-O12 -3° | 9.0

CC(C)(C)[C@]1(C(F)(F)F)CCC[C@@H]2[C@H]1CCN2C#N:

- 1: C1-C2-C5-C6 83°; C2-C5-C6-F7 -49°; C2 on C5 axial; C6 on C5 equatorial; N17 on C13 equatorial; C15 on C14 axial | 0.0
- 2: C1-C2-C5-C6 164°; C2-C5-C6-F7 -72° | 4.4
- 3: C1-C2-C5-C6 163°; C2-C5-C6-F7 42° | 9.1
- 4: C1-C2-C5-C6 72°; C2-C5-C6-F7 70° | 9.3

CC(C)(C)[C@]1(C(F)(F)F)CCC[C@@H]2[C@@H]1CCN2C#N:

- 1: C1-C2-C5-C6 -45°; C2-C5-C6-F7 -48° | 0.0
- 2: C1-C2-C5-C6 -167°; C2-C5-C6-F7 -48° | 0.1

Nc1ccc(C2=C[C@H](c3cccs3)C2)cc1:

- 1: H17-N1-C2-C3 27°; C4-C5-C6-C7 1°; C7-C8-C9-C10 151° | 0.0
- 2: H17-N1-C2-C3 -25°; C4-C5-C6-C7 180°; C7-C8-C9-C10 -15° | 1.3
- 3: H17-N1-C2-C3 157°; C4-C5-C6-C7 -2°; C7-C8-C9-C10 -152° | 6.7
- 4: H17-N1-C2-C3 -156°; C4-C5-C6-C7 -179°; C7-C8-C9-C10 -111° | 6.7

CO[C@]1(CN)C[C@H](C)[C@H](NC(=O)N[C@@H]2C[C@@H]3CCCC[C@]3(C)C2)C1:

- 1: C1-O2-C3-C4 -56°; O2-C3-C4-N5 -53°; C3-C4-N5-H30 48°; C7-C9-N10-C11 90°; C9-N10-C11-O12 11°; hydrogen bond N10-H···O2 2.20 Å | 0.0
- 2: C1-O2-C3-C4 61°; O2-C3-C4-N5 -76°; C3-C4-N5-H30 -75°; C7-C9-N10-C11 99°; C9-N10-C11-O12 -3°; C15 on C16 equatorial; C22 on C21 equatorial; C23 on C21 axial; hydrogen bond N10-H···O2 2.15 Å | 1.3
- 3: C1-O2-C3-C4 55°; O2-C3-C4-N5 172°; C3-C4-N5-H30 167°; C7-C9-N10-C11 68°; C9-N10-C11-O12 12°; C15 on C16 equatorial; C22 on C21 equatorial; C23 on C21 axial | 4.1
- 4: C1-O2-C3-C4 -54°; O2-C3-C4-N5 78°; C3-C4-N5-H30 -174°; C7-C9-N10-C11 96°; C9-N10-C11-O12 6°; hydrogen bond N10-H···O2 2.17 Å | 9.5
- 5: C1-O2-C3-C4 68°; O2-C3-C4-N5 55°; C3-C4-N5-H30 -52°; C7-C9-N10-C11 -69°; C9-N10-C11-O12 10°; C15 on C16 axial; C22 on C21 axial; C23 on C21 equatorial | 14.0

CO[C@]1(CN)C[C@@H](C)[C@@H](NC(=O)N[C@H]2C[C@H]3CCCC[C@@]3(C)C2)C1:

- 1: C1-O2-C3-C4 -62°; O2-C3-C4-N5 -173°; C3-C4-N5-H30 156°; C7-C9-N10-C11 179°; C9-N10-C11-O12 -136°; C15 on C16 equatorial; C22 on C21 equatorial; C23 on C21 axial; hydrogen bond N10-H···N5 2.18 Å | 0.0
- 2: C1-O2-C3-C4 -77°; O2-C3-C4-N5 -59°; C3-C4-N5-H30 173°; C7-C9-N10-C11 -167°; C9-N10-C11-O12 10°; C15 on C16 equatorial; C22 on C21 equatorial; C23 on C21 axial | 0.4
- 3: C1-O2-C3-C4 -61°; O2-C3-C4-N5 -56°; C3-C4-N5-H30 -67°; C7-C9-N10-C11 -174°; C9-N10-C11-O12 11°; C15 on C16 equatorial; C22 on C21 equatorial; C23 on C21 axial | 0.7
- 4: C1-O2-C3-C4 -65°; O2-C3-C4-N5 177°; C3-C4-N5-H30 -88°; C7-C9-N10-C11 -92°; C9-N10-C11-O12 -12°; hydrogen bond N10-H···N5 2.17 Å | 3.4
- 5: C1-O2-C3-C4 50°; O2-C3-C4-N5 47°; C3-C4-N5-H30 164°; C7-C9-N10-C11 -89°; C9-N10-C11-O12 -14°; C15 on C16 equatorial; C22 on C21 equatorial; C23 on C21 axial | 7.6